Interaction energies of NCCP and N#Cc1ccccc1, N···C, calculated (isolated molecules, molecules kept rigid in the shapes that they have in contact, zero with the same shapes far apart, machine-learned potential, ±0.4 kJ/mol)

distance (Å)	interaction energy (kJ/mol)
2.93	-17
3.13	-25
3.33	-27
3.53	-26
3.73	-23
4.03	-19
4.33	-15
4.83	-10
5.33	-6
6.33	-3
7.33	-2
9.33	-1